Tautomeric equilibria, computed (isolated molecules, 298.15 K, ±0.02 eV)

tautomer A: tautomer B, ΔH (A to B) (eV), ΔG (A to B) (eV)
O=C(CCC(F)(F)F)NC[N+](=O)[O-]: [O-][N+](O)=CN=C(O)CCC(F)(F)F, 0.799, 0.847
O=C(CCC(F)(F)F)NC[N+](=O)[O-]: O=[N+]([O-])CNC(O)=CCC(F)(F)F, 1.003, 1.020
O=C(CCC(F)(F)F)NC[N+](=O)[O-]: O=[N+]([O-])CN=C(O)CCC(F)(F)F, 0.625, 0.655
O=C(CCC(F)(F)F)NC[N+](=O)[O-]: [O-][N+](O)=CNC(O)=CCC(F)(F)F, 1.419, 1.418
O=C(NCBr)C(F)CBr: OC(NCBr)=C(F)CBr, 1.047, 1.038
O=C(NCBr)C(F)CBr: OC(=NCBr)C(F)CBr, 0.671, 0.673
O=C(NCC(F)(F)F)C(O)CS: OC(=NCC(F)(F)F)C(O)CS, 0.657, 0.621
O=C(NCC(F)(F)F)C(O)CS: O=C(CS)C(O)NCC(F)(F)F, 0.820, 0.792
O=C(NCC(F)(F)F)C(O)CS: OC(=CS)C(O)NCC(F)(F)F, 1.139, 1.136
O=C(NCC(F)(F)F)C(O)CS: OC(CS)=C(O)NCC(F)(F)F, 1.130, 1.111